Calculated positions (Å), displacements from the relaxed shape (Å), forces (eV/Å, ±0.009) and work on the way back, half of force times distance (eV), distorted molecules. Atoms in the order of the SMILES, hydrogens last

**COCC(=C=O)CS(C)(=O)=O**

atom x y z dx dy dz Fx Fy Fz work
C1 0.847 2.060 -1.910 0.009 0.002 0.030 0.088 -1.681 -2.083 0.033
O2 0.619 1.071 -0.877 0.020 -0.036 0.046 0.435 1.106 -2.894 0.082
C3 -0.340 1.553 -0.016 -0.026 -0.050 -0.055 1.511 3.931 0.840 0.141
C4 -0.535 0.512 0.909 0.098 -0.006 -0.107 -0.910 -1.653 5.375 0.327
C5 -0.200 0.664 2.229 -0.016 0.018 -0.026 0.840 0.338 0.495 0.010
O6 0.173 0.815 3.344 -0.029 -0.006 0.013 -1.030 -0.366 -2.634 0.001
C7 -1.299 -0.703 0.566 0.060 0.010 -0.002 -2.745 -0.666 -0.784 0.085
S8 -0.423 -2.220 0.739 -0.004 -0.003 -0.045 0.584 -0.145 2.086 0.048
C9 0.990 -1.975 -0.257 0.007 0.053 0.010 -2.066 -3.508 -2.153 0.111
O10 0.037 -2.237 2.125 0.000 -0.018 -0.021 -0.420 -0.035 -1.094 -0.012
O11 -1.250 -3.291 0.266 -0.029 0.009 -0.027 0.204 0.145 -0.246 -0.001
H12 -0.094 2.408 -2.437 -0.005 0.084 0.019 0.733 -0.796 0.631 0.029
H13 1.546 1.580 -2.693 0.019 -0.027 -0.045 -1.159 0.787 1.319 0.051
H14 1.293 2.951 -1.540 0.006 -0.017 -0.010 0.608 0.632 0.701 0.007
H15 0.163 2.467 0.544 0.057 -0.008 -0.007 -1.256 -1.267 -0.862 0.028
H16 -1.263 1.942 -0.494 -0.032 0.017 -0.022 0.404 -0.403 -0.117 0.009
H17 -2.270 -0.953 1.193 0.002 -0.030 0.065 1.804 0.735 -1.161 0.047
H18 -1.603 -0.595 -0.516 0.011 0.038 -0.029 0.121 -0.345 1.080 0.022
H19 1.437 -1.112 -0.007 -0.061 -0.005 0.006 1.537 2.943 0.733 0.052
H20 1.614 -2.847 -0.111 0.007 0.050 -0.039 0.187 -0.084 0.165 0.005
H21 0.602 -2.013 -1.300 -0.048 0.003 0.001 0.530 0.329 0.605 0.012

Sum of the work: 1.086 eV. Energy above the relaxed shape: 1.086 eV

**CC(=O)C/C=C(/C)C=O**

atom x y z dx dy dz Fx Fy Fz work
C1 -3.174 0.287 1.180 -0.042 0.007 0.058 3.302 -0.434 0.713 0.050
C2 -2.113 -0.074 0.089 -0.016 -0.087 0.030 -1.721 2.223 -3.404 0.134
O3 -2.411 0.086 -1.128 -0.053 0.037 -0.008 0.876 -0.852 3.220 0.052
C4 -0.685 -0.387 0.471 0.017 -0.071 -0.098 -4.183 4.713 5.102 0.453
C5 0.270 -0.370 -0.430 -0.032 0.063 0.103 5.447 -2.170 -8.887 0.613
C6 1.606 -0.063 -0.463 0.015 -0.012 0.055 -1.457 -0.747 -2.889 0.086
C7 2.552 -0.242 -1.794 0.057 -0.009 -0.095 -0.869 -1.670 5.416 0.275
C8 2.075 0.593 0.650 -0.128 0.024 -0.020 9.010 2.545 0.933 0.555
O9 3.355 1.020 0.728 -0.013 0.115 0.015 -4.855 -1.592 -0.734 0.065
H10 -2.994 -0.575 1.883 0.173 -0.025 0.055 -1.214 0.926 -0.194 0.122
H11 -4.128 0.451 0.733 -0.023 0.029 0.069 -0.621 -0.498 -0.118 0.004
H12 -2.877 1.244 1.726 -0.020 0.072 0.041 -0.125 -1.302 -0.735 0.061
H13 -0.591 -1.165 1.081 0.198 0.103 -0.024 -0.173 -3.824 2.469 0.244
H14 -0.326 0.395 1.166 0.109 -0.026 -0.160 -1.125 0.189 0.540 0.107
H15 -0.076 -0.855 -1.364 0.008 0.028 0.076 0.326 0.356 0.030 -0.007
H16 3.402 -0.873 -1.479 0.057 -0.012 -0.044 -0.497 0.070 -0.283 0.008
H17 2.948 0.673 -1.975 0.046 -0.053 0.043 0.974 2.762 -0.930 0.071
H18 1.996 -0.664 -2.548 0.037 0.023 -0.020 -1.147 -0.801 -1.698 0.013
H19 1.649 0.763 1.577 0.093 0.041 0.029 -1.948 0.109 1.447 0.067

Sum of the work: 2.973 eV. Energy above the relaxed shape: 3.010 eV

**C#CC[C@@H](C=O)c1ccc(OC)cc1**

atom x y z dx dy dz Fx Fy Fz work
C1 -0.310 0.375 3.763 0.000 0.000 0.000 -0.019 -0.016 0.018 0.000
C2 0.502 0.894 3.039 0.000 0.000 0.000 -0.002 -0.012 0.002 0.000
C3 1.454 1.530 2.134 0.000 0.000 0.000 -0.005 0.009 -0.022 0.000
C4 0.801 1.896 0.797 0.000 0.000 0.000 -0.035 0.045 0.008 0.000
C5 1.749 2.697 -0.067 0.000 0.000 0.000 0.025 -0.013 0.041 0.000
O6 2.899 2.931 0.218 0.000 0.000 0.000 -0.032 -0.009 -0.013 0.000
C7 0.333 0.694 0.012 0.000 0.000 0.000 0.040 0.402 0.253 0.000
C8 -1.016 0.434 -0.179 0.000 0.000 0.000 0.008 0.013 0.013 0.000
C9 -1.449 -0.685 -0.889 0.000 0.000 0.000 -0.429 -0.010 -0.017 0.000
C10 -0.510 -1.561 -1.422 0.000 0.000 0.000 -2.313 0.381 0.194 0.000
O11 -0.814 -2.677 -2.133 0.000 0.000 0.000 0.363 0.032 0.032 0.000
C12 -2.186 -2.947 -2.347 0.000 0.000 0.000 -0.009 0.066 0.002 0.000
C13 0.782 -1.243 -1.197 -0.071 0.068 0.044 4.199 -4.598 -2.834 0.368
C14 1.264 -0.197 -0.533 0.000 0.000 0.000 -0.042 2.208 1.402 0.000
H15 -1.013 -0.090 4.409 0.000 0.000 0.000 0.014 0.014 -0.013 0.000
H16 1.862 2.429 2.596 0.000 0.000 0.000 0.003 0.000 -0.002 0.000
H17 2.297 0.864 1.954 0.000 0.000 0.000 0.005 0.000 0.005 0.000
H18 -0.067 2.535 0.982 0.000 0.000 0.000 0.001 0.013 0.009 0.000
H19 1.318 3.050 -1.020 0.000 0.000 0.000 -0.001 0.008 -0.015 0.000
H20 -1.752 1.107 0.242 0.000 0.000 0.000 -0.004 0.000 0.002 0.000
H21 -2.507 -0.856 -1.013 0.000 0.000 0.000 -0.045 0.045 0.026 0.000
H22 -2.666 -2.135 -2.897 0.000 0.000 0.000 0.009 -0.022 0.014 0.000
H23 -2.222 -3.856 -2.938 0.000 0.000 0.000 0.012 0.004 0.011 0.000
H24 -2.710 -3.104 -1.402 0.000 0.000 0.000 0.002 0.000 0.002 0.000
H25 1.567 -2.003 -1.665 0.000 0.000 0.000 -1.691 1.600 0.986 0.000
H26 2.324 -0.017 -0.402 0.000 0.000 0.000 -0.053 -0.162 -0.104 0.000

Sum of the work: 0.368 eV. Energy above the relaxed shape: 0.385 eV

**CC(C)(C)/C=C/[C@@H](O)[Si](C)(C)C**

atom x y z dx dy dz Fx Fy Fz work
C1 1.068 2.000 1.877 -0.056 -0.030 -0.100 0.198 -0.604 5.864 0.290
C2 -0.387 1.589 1.968 -0.035 -0.073 0.073 -0.606 4.021 -4.991 0.318
C3 -1.266 2.878 2.208 -0.064 -0.040 0.097 4.482 0.338 -5.630 0.423
C4 -0.761 0.676 2.963 -0.079 0.033 -0.027 11.445 -2.180 3.090 0.530
C5 -0.815 1.102 0.562 -0.095 0.043 -0.003 1.962 -1.924 -1.983 0.132
C6 -0.003 0.669 -0.505 -0.109 -0.078 -0.068 4.329 5.336 8.060 0.718
C7 -0.315 -0.004 -1.610 0.003 -0.058 0.080 -3.186 1.612 -6.328 0.305
O8 0.301 0.678 -2.893 0.058 -0.001 -0.036 -0.110 -3.564 1.417 0.027
Si9 0.191 -1.628 -1.792 -0.074 0.126 -0.075 3.288 -7.748 0.991 0.647
C10 -0.766 -2.808 -0.331 -0.122 -0.150 0.027 0.215 6.226 -1.743 0.504
C11 -0.187 -2.501 -3.501 -0.039 -0.024 -0.116 3.498 0.271 2.864 0.238
C12 2.242 -1.732 -1.396 0.136 0.061 0.024 -3.205 -1.928 -3.194 0.315
H13 1.423 2.759 1.341 0.030 0.004 0.133 0.326 2.549 -3.990 0.255
H14 1.772 1.193 1.860 0.012 0.040 0.003 0.218 -0.547 -0.042 0.010
H15 1.380 2.673 2.821 0.039 0.200 -0.129 -0.893 -2.057 -0.643 0.182
H16 -2.232 2.717 2.070 0.033 0.036 0.017 -4.282 -0.895 -0.080 0.087
H17 -0.992 3.649 1.356 -0.012 -0.022 -0.001 -0.500 -1.521 1.068 -0.019
H18 -1.019 3.456 2.974 -0.015 0.110 -0.121 0.860 1.684 4.103 0.162
H19 -0.401 1.111 3.913 0.085 0.042 -0.063 -0.446 -0.233 -0.005 0.024
H20 -1.614 0.367 3.066 0.118 0.014 0.116 -9.489 -2.630 0.557 0.546
H21 -0.107 -0.364 2.947 -0.031 -0.109 0.071 -1.305 2.325 -0.285 0.117
H22 -1.827 0.769 0.419 -0.048 -0.067 -0.024 -0.782 0.210 0.271 -0.008
H23 1.237 0.943 -0.401 0.067 -0.011 -0.042 -3.550 -0.839 -0.268 0.109
H24 -1.423 -0.079 -1.735 -0.009 -0.142 0.013 0.303 0.397 -0.187 0.031
H25 0.008 1.541 -2.826 -0.015 -0.072 -0.001 -0.883 2.822 0.140 0.095
H26 -0.457 -2.213 0.548 -0.016 -0.003 -0.067 -0.774 -0.313 -0.049 -0.008
H27 -1.817 -2.683 -0.620 -0.095 -0.052 -0.099 0.196 -0.566 0.642 0.026
H28 -0.352 -3.714 -0.246 -0.011 -0.009 0.071 1.078 -3.549 -0.110 -0.006
H29 -1.185 -2.420 -3.519 0.036 0.014 0.057 -3.774 -0.088 -0.811 0.092
H30 0.202 -3.531 -3.519 0.038 -0.010 -0.066 -0.272 0.605 0.009 0.008
H31 0.306 -1.837 -4.147 -0.049 0.080 0.026 0.418 0.482 -1.503 0.010
H32 2.265 -1.314 -0.441 -0.091 0.100 -0.013 0.920 0.845 1.325 0.008
H33 2.486 -2.843 -1.446 -0.007 -0.033 0.050 -0.102 1.582 0.226 0.020
H34 2.598 -1.195 -2.305 -0.026 -0.016 -0.146 0.424 -0.119 1.210 0.093

Sum of the work: 6.278 eV. Energy above the relaxed shape: 6.448 eV